# Enthalpies of homolysis, computed (gas phase, 298.15 K, some bonds left out, machine-learned potential, ±0.5 kcal/mol)

## ON=Cn1nnnc1S

bond	radicals formed	enthalpy of homolysis (kcal/mol)
N-O	[OH] (hydroxyl radical) + [N]=Cn1nnnc1S	64.7
S-H	ON=Cn1nnnc1[S] + [H] (hydrogen atom)	87.1
O-H	[O]N=Cn1nnnc1S + [H] (hydrogen atom)	88.9
C-N	[CH]=NO + SC1=NN=N[N]1	93.1
C-S	ON=Cn1[c]nnn1 + [SH] (sulfanyl radical)	95.6

## ONC#CC1CNC1

bond	radicals formed	enthalpy of homolysis (kcal/mol)
N-O	[OH] (hydroxyl radical) + [NH]C#CC1CNC1	42.6
N-H	O[N]C#CC1CNC1 + [H] (hydrogen atom)	73.9
O-H	[O]NC#CC1CNC1 + [H] (hydrogen atom)	76.1
C-H	ONC#C[C]1CNC1 + [H] (hydrogen atom)	88.5
N-H	ONC#CC1C[N]C1 + [H] (hydrogen atom)	94.0
C-H	ONC#CC1[CH]NC1 + [H] (hydrogen atom)	94.9
C-N	[NH]O + [C]#CC1CNC1	98.3
C-C	[C]#CNO + [CH]1CNC1	109.2